Reaction energies, calculated (isolated molecules, 298.15 K, machine-learned potential, ±3 kJ/mol)

reaction: reaction enthalpy (kJ/mol); ΔG (kJ/mol)
- C#CCC1=CCCC1CCO + water (O) = C#CCC1(O)CCCC1CCO: -51; 0
- C#CCC1=CCCC1CCO + hydrogen bromide (Br) = C#CCC1C(Br)CCC1CCO: -65; -23
- C#CCC1=CCCC1CCO + hydrogen chloride (Cl) = C#CCC1C(Cl)CCC1CCO: -58; -15
- C#CCC1=CCCC1CCO + hydrogen ([H][H]) = C#CCC1CCCC1CCO: -107; -71
- C#CCC1C=CCC1 + hydrogen chloride (Cl) = C#CCC1CCC(Cl)C1: -63; -17
- C#CCC1C=CCC1 + hydrogen chloride (Cl) = C#CCC1CCCC1Cl: -62; -17
- C#CCC1C=CCC1 + bromine (BrBr) = C#CCC1CCC(Br)C1Br: -123; -74
- C#CCC1C=CCC1 + chlorine (ClCl) = C#CCC1C=CCC1Cl + hydrogen chloride (Cl): -129; -126
- C#CCC1CCC=C1C + bromine (BrBr) = C#CCC1CCC(Br)C1(C)Br: -118; -68
- C#CCC1CCC=C1C + water (O) = C#CCC1CCC(O)C1C: -28; 19
- C#CCC1CCC=C1C + chlorine (ClCl) = C#CC(Cl)C1CCC=C1C + hydrogen chloride (Cl): -114; -111
- C#CCC1CCC=C1C + hydrogen bromide (Br) = C#CCC1CCCC1(C)Br: -68; -21